## Molecules in contact (calculated, isolated molecules, best geometry found, against the relaxed molecules far apart, from a machine-learned potential, ±0.4 kJ/mol)

pair                        interaction energy (kJ/mol)  closest contact
S with C=C                  -6.3                         H···C 2.78 Å
CSCC(N)=S with C#C          -6.3                         H···C 2.38 Å
S/C=C/C=N/Cl with C         -6.4                         H···H 2.88 Å
C1=CCC=C1 with CC(C)C       -10.6                        H···H 2.44 Å
O=C=NCS with C#C            -13.0                        O···H 2.63 Å
FCC#C[SiH3] with CBr        -15.2                        F···H 2.76 Å
S[C@@H]1C=CC1 with c1ccsc1  -15.8                        H···C 2.79 Å
FC(F)(F)CS with N           -20.2                        H···N 2.17 Å
OC(O)CBr with c1cc[nH]c1    -26.0                        O···H 2.32 Å
C#CCC#N with CC(=O)O        -36.2                        N···H 2.00 Å
C[N+](C)(C)C with C#N       -48.9                        H···N 2.52 Å
NC(N)=[NH2+] with CC=O      -87.2                        H···O 1.94 Å